Geometry, computed (gas phase, Å, at the energy minimum)

28
C13H6F3N3O3
H -1.4119 -2.3757 1.2288
C 1.5241 2.4032 -0.7638
C -1.4945 -2.6773 0.1940
H 1.6408 2.0249 -1.7686
C 1.9450 4.0813 0.9113
C 1.1924 3.3634 1.8341
C 0.4532 0.6821 3.2402
C 0.6231 2.1632 1.4490
F 1.1556 1.3983 4.1183
C 0.7679 1.6628 0.1519
O -2.4289 -5.2253 -3.7057
C -1.1436 -2.3156 -2.1258
O -1.6452 -3.3771 -4.5338
C -0.3704 -0.6135 -0.5227
N -2.0857 -3.8459 -0.0139
N -1.9705 -4.1089 -3.6064
H -0.8056 -1.7713 -2.9920
F -0.4626 -0.0031 3.8954
O -0.1858 1.4594 2.3386
N -2.2256 -4.2926 -1.2639
C -0.9931 -1.8527 -0.8298
F 1.2986 -0.1705 2.6656
H 2.6927 4.1627 -1.0992
C -1.7710 -3.5470 -2.2441
H 2.3947 5.0184 1.2043
H 1.0412 3.7228 2.8405
C 0.1542 0.4333 -0.2185
C 2.1109 3.6008 -0.3837
SMILES: O=[N+]([O-])c1cc(C#Cc2ccccc2OC(F)(F)F)cnn1

34
C10H20N2O2
H -0.4538 5.1584 -0.3196
C 0.2654 2.1014 0.5312
H 1.7825 -0.3023 1.2755
H -1.5456 3.5069 -1.8501
C 1.0371 -2.0035 -0.7290
H 0.2855 3.0112 1.1297
N -0.8079 3.4917 -1.1527
C -1.0050 1.1259 -1.4800
H 1.5937 -2.8896 1.7945
O 0.8988 -2.3382 -2.1046
H 1.4041 -1.7061 -2.6203
H 0.2478 -1.1714 2.9770
H -0.7551 -3.0232 -0.1621
H -1.0955 -0.9914 -1.7596
C 0.5395 -0.5849 -0.4299
H -0.2203 1.2959 -2.2242
O -1.1914 4.5493 -0.2521
H 2.0992 -2.0461 -0.4527
C 0.0512 -1.3877 1.9242
H -1.0303 -1.3215 1.7896
C -0.9148 2.2250 -0.4281
H 0.3530 1.2183 2.3702
C 0.6995 -0.3012 1.0689
H 0.6804 -4.0401 -0.2067
C 0.3105 -3.0555 0.0791
H -1.9608 1.2305 -2.0010
H 1.2203 0.0847 -0.9685
C -0.8742 -0.2998 -0.9466
H 1.2041 2.0684 -0.0353
H -1.8221 2.2104 0.1859
N 0.0834 0.9712 1.4302
H -1.6125 -0.4708 -0.1621
C 0.5292 -2.7875 1.5632
H 0.0040 -3.5284 2.1659
SMILES: ON[C@H]1CC[C@@H]2[C@H](O)CCC[C@@H]2NC1

27
C8H11O7P
C 0.9280 0.4054 -1.0466
C -3.3962 4.1647 -1.7501
H -4.1297 3.5164 -2.2248
O 1.1705 -1.1898 2.3474
C -2.0487 3.5158 -1.8001
H 0.7510 2.4180 -2.0763
C 2.3898 -1.0894 3.1018
H -0.1743 -4.3344 -0.2043
H -3.6999 4.3075 -0.7156
O -1.0731 3.9357 -2.3517
H 2.5442 -2.0019 3.6727
O 0.6116 -3.4206 1.4833
O 2.3888 -2.0389 0.2515
H -3.3498 5.1167 -2.2656
H 1.9341 0.0640 -1.2029
H 0.4116 -5.4012 1.0929
C 0.6111 -4.4967 0.5303
O -1.2053 0.4350 -0.3523
C 0.3107 1.6292 -1.5012
H 3.2284 -0.9187 2.4326
C -0.9629 1.5715 -1.0524
O -0.1186 -1.4394 0.2724
C -0.0369 -0.2495 -0.3699
P 1.1584 -2.0273 1.0291
O -2.0820 2.3367 -1.1124
H 1.5784 -4.5596 0.0385
H 2.2610 -0.2492 3.7738
SMILES: COP(=O)(OC)Oc1ccc(OC(C)=O)o1

26
C11H13NS
H 2.1410 -0.7872 0.4592
H -2.4518 1.4192 1.4290
H 0.6372 2.6863 -1.0564
H -2.1939 -2.4776 -2.3002
C -1.0141 -3.4645 -0.7907
C -1.3957 1.1556 1.3634
C -0.3164 1.3211 3.8023
H 1.5558 0.1229 -2.4284
H -1.3659 0.1163 1.0349
C -1.4187 -2.4085 -1.5530
H 0.1151 1.3902 4.7692
N 1.2812 0.8461 -0.4457
H 2.2804 1.6977 -2.0585
H 3.0081 0.2202 -1.4227
C 2.0635 0.7103 -1.6572
S 0.2357 -3.0142 0.2921
C 0.2270 -1.3856 -0.2653
C -0.8170 1.2475 2.7074
H -1.3777 -4.4776 -0.8064
C -0.7056 -1.2138 -1.2498
H -0.8810 -0.2603 -1.7259
C 0.3646 1.8765 -0.3902
H -1.1889 3.0446 0.2487
C -0.7353 2.0702 0.3608
C 1.1448 -0.3540 0.3416
H 0.8075 -0.0813 1.3414
SMILES: C#CC/C=C\N(C)Cc1cccs1